# Bond dissociation enthalpy by substituent (computed, gas phase, 298.15 K, from a machine-learned potential, ±0.6 kcal/mol)

substituent   molecule                     product                               bond dissociation enthalpy (kcal/mol)
propynyl      CC#CCC(=O)SCc1cccs1          CC#CCC(=O)S[CH]c1cccs1 + [H]          82.3
mercapto      O=C(CS)SCc1cccs1             O=C(CS)S[CH]c1cccs1 + [H]             83.3
H             CC(=O)SCc1cccs1              CC(=O)S[CH]c1cccs1 + [H]              83.3
chloromethyl  O=C(CCCl)SCc1cccs1           O=C(CCCl)S[CH]c1cccs1 + [H]           83.5
nitro         O=C(C[N+](=O)[O-])SCc1cccs1  O=C(C[N+](=O)[O-])S[CH]c1cccs1 + [H]  84.4